**Vibrations, computed (gas phase, harmonic)**

O[C@@H]([C@H]1CCNC1)[C@@]1(/N=N/c2ccncn2)CCc2nnsc2C1, C15H19N7OS:

Harmonic vibrations (cm^-1): 21, 27, 31, 45, 72, 74, 96, 99, 119, 159, 178, 203, 218, 238, 257, 275, 288, 296, 304, 324, 351, 377, 390, 443, 458, 470, 504, 532, 551, 557, 577, 592, 624, 640, 660, 679, 689, 705, 739, 792, 794, 816, 828, 855, 863, 870, 900, 906, 947, 950, 966, 973, 983, 986, 1006, 1018, 1022, 1025, 1032, 1083, 1092, 1100, 1120, 1126, 1134, 1154, 1174, 1182, 1186, 1209, 1213, 1223, 1231, 1256, 1259, 1260, 1284, 1289, 1301, 1307, 1316, 1321, 1335, 1336, 1354, 1378, 1381, 1388, 1410, 1414, 1418, 1436, 1452, 1463, 1486, 1492, 1495, 1496, 1525, 1536, 1569, 1582, 1615, 1624, 2956, 2988, 3033, 3037, 3039, 3047, 3050, 3066, 3074, 3092, 3099, 3102, 3124, 3130, 3187, 3196, 3221, 3565, 3784
Zero-point energy: 910.3 kJ/mol
Entropy at 298.15 K (vibrations below 60 cm^-1 counted as 60): 625.3 J/(mol K)
Rotational constants (GHz): 0.246, 0.193, 0.131

O[C@@H]([C@@H]1CCNC1)[C@@H]1CC[C@@H]2[C@@H]1CC[C@H]1C[C@@H]12, C15H25NO:

Harmonic vibrations (cm^-1): 34, 45, 56, 90, 122, 163, 173, 201, 233, 239, 283, 289, 302, 319, 340, 381, 399, 438, 461, 517, 530, 562, 602, 624, 650, 705, 771, 782, 823, 826, 852, 863, 880, 890, 900, 907, 928, 946, 948, 955, 977, 994, 998, 1016, 1030, 1048, 1065, 1076, 1085, 1091, 1100, 1114, 1127, 1134, 1144, 1162, 1183, 1193, 1201, 1204, 1211, 1223, 1239, 1250, 1251, 1259, 1278, 1287, 1295, 1301, 1306, 1314, 1323, 1327, 1332, 1337, 1340, 1361, 1372, 1392, 1405, 1408, 1420, 1429, 1437, 1444, 1460, 1488, 1491, 1492, 1509, 1512, 1514, 1514, 1530, 2960, 2977, 2989, 2996, 3001, 3013, 3040, 3045, 3051, 3055, 3068, 3071, 3079, 3087, 3093, 3095, 3097, 3099, 3111, 3127, 3127, 3131, 3222, 3532, 3868
Zero-point energy: 1010.6 kJ/mol
Entropy at 298.15 K (vibrations below 60 cm^-1 counted as 60): 519.3 J/(mol K)
Rotational constants (GHz): 1.224, 0.231, 0.214

O[C@@H]([C@@H]1CCNC1)[C@H]1CCN[C@@H]2CCCC[C@@H]12, C14H26N2O:

Harmonic vibrations (cm^-1): 34, 59, 65, 88, 116, 163, 172, 206, 236, 260, 267, 272, 285, 318, 322, 348, 389, 433, 440, 467, 492, 548, 558, 591, 626, 640, 677, 785, 797, 801, 835, 856, 874, 876, 892, 914, 926, 930, 953, 963, 987, 1002, 1017, 1026, 1048, 1065, 1070, 1076, 1089, 1098, 1107, 1114, 1130, 1142, 1147, 1166, 1177, 1187, 1213, 1214, 1227, 1234, 1245, 1258, 1272, 1273, 1285, 1299, 1316, 1318, 1329, 1333, 1337, 1341, 1349, 1357, 1364, 1378, 1381, 1382, 1392, 1397, 1409, 1410, 1420, 1440, 1449, 1474, 1491, 1494, 1494, 1499, 1508, 1510, 1512, 1525, 1529, 2896, 2905, 2958, 2980, 2986, 3002, 3016, 3020, 3022, 3024, 3027, 3042, 3060, 3066, 3072, 3073, 3079, 3081, 3086, 3095, 3099, 3124, 3130, 3527, 3540, 3840
Zero-point energy: 1043.9 kJ/mol
Entropy at 298.15 K (vibrations below 60 cm^-1 counted as 60): 524.3 J/(mol K)
Rotational constants (GHz): 0.759, 0.294, 0.244

O[C@@H]([C@H]1CCNC1)[C@@H]1CCN[C@@H]2CCCC[C@H]12, C14H26N2O:

Harmonic vibrations (cm^-1): 35, 55, 64, 91, 119, 136, 163, 185, 238, 251, 266, 273, 283, 302, 324, 338, 367, 435, 472, 476, 520, 540, 585, 621, 650, 665, 694, 772, 788, 812, 847, 858, 864, 871, 893, 906, 917, 945, 946, 952, 961, 980, 1003, 1024, 1028, 1047, 1056, 1067, 1082, 1091, 1107, 1124, 1126, 1137, 1140, 1160, 1168, 1191, 1196, 1204, 1226, 1240, 1243, 1273, 1282, 1289, 1294, 1306, 1309, 1322, 1336, 1338, 1344, 1344, 1351, 1359, 1372, 1373, 1383, 1384, 1389, 1396, 1404, 1414, 1425, 1426, 1466, 1473, 1484, 1492, 1494, 1496, 1498, 1503, 1508, 1513, 1514, 2902, 2923, 2970, 3016, 3025, 3026, 3037, 3040, 3042, 3047, 3047, 3051, 3057, 3070, 3074, 3080, 3081, 3084, 3089, 3098, 3102, 3110, 3121, 3498, 3516, 3823
Zero-point energy: 1044.4 kJ/mol
Entropy at 298.15 K (vibrations below 60 cm^-1 counted as 60): 526.2 J/(mol K)
Rotational constants (GHz): 1.029, 0.252, 0.227

O[C@@H]([C@@H]1CCN[C@H]2[C@H]1COC[C@@H]2Cl)[C@]12CCCC[C@@H]1CC2, C17H28ClNO2:

Harmonic vibrations (cm^-1): 32, 41, 66, 99, 126, 140, 157, 170, 201, 215, 221, 238, 252, 267, 276, 300, 319, 326, 348, 363, 384, 400, 417, 433, 446, 463, 492, 500, 538, 554, 571, 609, 648, 708, 737, 783, 801, 820, 826, 844, 850, 877, 888, 898, 910, 928, 937, 958, 970, 975, 982, 991, 1004, 1035, 1040, 1065, 1080, 1082, 1094, 1105, 1113, 1128, 1132, 1146, 1158, 1161, 1168, 1175, 1183, 1192, 1204, 1206, 1214, 1225, 1229, 1242, 1250, 1262, 1267, 1285, 1287, 1296, 1301, 1304, 1323, 1326, 1334, 1350, 1350, 1361, 1365, 1370, 1376, 1381, 1384, 1391, 1404, 1413, 1416, 1422, 1438, 1447, 1485, 1492, 1495, 1497, 1499, 1503, 1507, 1509, 1514, 1518, 1522, 2891, 2926, 2962, 2996, 2997, 3032, 3037, 3040, 3042, 3047, 3060, 3060, 3064, 3065, 3067, 3076, 3083, 3084, 3098, 3111, 3113, 3122, 3127, 3128, 3132, 3140, 3518, 3826
Zero-point energy: 1155.4 kJ/mol
Entropy at 298.15 K (vibrations below 60 cm^-1 counted as 60): 578.4 J/(mol K)
Rotational constants (GHz): 0.542, 0.170, 0.153

O[C@@H]([C@@H]1CCNCS1)[C@]1(F)CS1, C7H12FNOS2:

Harmonic vibrations (cm^-1): 54, 62, 92, 119, 198, 222, 234, 241, 313, 342, 354, 361, 393, 412, 423, 471, 552, 556, 680, 687, 728, 751, 816, 872, 895, 916, 921, 946, 977, 995, 1058, 1063, 1092, 1106, 1116, 1176, 1193, 1201, 1232, 1270, 1274, 1295, 1307, 1313, 1334, 1387, 1405, 1410, 1427, 1477, 1478, 1481, 1482, 1508, 2939, 2964, 3016, 3047, 3058, 3092, 3109, 3112, 3137, 3239, 3526, 3804
Zero-point energy: 506.7 kJ/mol
Entropy at 298.15 K (vibrations below 60 cm^-1 counted as 60): 457.0 J/(mol K)
Rotational constants (GHz): 1.556, 0.432, 0.378